Reaction energies, computed (isolated molecules, 298.15 K, ±0.04 eV)

reaction: type | reaction enthalpy (eV) | ΔG (eV)
C#Cc1ccc2cccc(C3CC3)c2c1 + hydrogen, [H][H] -> C=Cc1ccc2cccc(C3CC3)c2c1: hydrogenation of the C#C bond to C=C | -1.786 | -1.404
C#Cc1ccc2cccc(C3CC3)c2c1 + chlorine, ClCl -> C#Cc1ccc2cccc(C3CC3Cl)c2c1 + hydrogen chloride, Cl: chlorination of a saturated carbon | -1.247 | -1.219
C#Cc1ccc2cccc(C3CC3)c2c1 + chlorine, ClCl -> C#Cc1ccc2ccc(Cl)c(C3CC3)c2c1 + hydrogen chloride, Cl: chlorination of the aromatic ring | -1.209 | -1.171
C#Cc1ccc2cccc(C3CC3)c2c1 + nitric acid, O[N+](=O)[O-] -> C#Cc1cc2c(C3CC3)cccc2cc1[N+](=O)[O-] + water, O: nitration of the aromatic ring with nitric acid | -1.112 | -1.046
C#Cc1ccc2cccc(C3CC3)c2c1 + hydrogen, [H][H] -> C#Cc1ccc2cccc(C(C)C)c2c1: opening of the three-membered ring with hydrogen | -1.553 | -1.195
C#Cc1ccc2cccc(C3CC3)c2c1 + chlorine, ClCl -> C#Cc1ccc2cccc(C3(Cl)CC3)c2c1 + hydrogen chloride, Cl: chlorination of a saturated carbon | -1.253 | -1.213
C#Cc1ccc2cccc(C3CC3)c2c1 + methane, C -> acetylene, C#C + Cc1ccc2cccc(C3CC3)c2c1: exchange of groups with methane | 0.350 | 0.333
C#Cc1ccc2cccc(C3CC3)c2c1 + hydrogen, [H][H] -> C#Cc1ccc2cccc(CCC)c2c1: opening of the three-membered ring with hydrogen | -1.554 | -1.216